Relaxed molecules, calculated positions (Å). Atoms in no particular order

atom x y z
H1 -1.605 -1.261 1.024
O2 0.376 1.408 0.392
H3 0.378 3.288 1.116
H4 -1.199 2.459 1.250
C5 0.481 -0.794 -0.422
C6 -0.331 2.635 0.620
H7 2.238 -1.552 -1.328
H8 -0.872 -2.796 1.551
H9 -1.780 -2.727 0.052
H10 1.586 -0.097 -2.116
H11 2.435 0.055 -0.585
N12 0.135 -1.954 -0.040
O13 -1.503 0.581 -0.523
C14 -0.352 0.449 -0.199
C15 -1.100 -2.168 0.692
C16 1.769 -0.587 -1.159
H17 -0.655 3.062 -0.325

Bonds of each atom but hydrogen, with their lengths:
O2: C6 1.434, C14 1.341
C5: N12 1.269, C14 1.513, C16 1.498
C6: O2 1.434, H3 1.084, H4 1.087, H17 1.086
N12: C5 1.269, C15 1.451
O13: C14 1.203
C14: O2 1.341, C5 1.513, O13 1.203
C15: H1 1.090, H8 1.088, H9 1.088, N12 1.451
C16: C5 1.498, H7 1.086, H10 1.091, H11 1.089

Double bonds: C5=N12, O13=C14

SMILES: C/N=C(/C)C(=O)OC

Atoms in the order of the SMILES: C15, N12, C5, C16, C14, O13, O2, C6

---

atom x y z
N1 -1.240 -1.367 -0.215
C2 0.411 2.774 0.791
H3 0.976 3.331 1.519
C4 -0.500 -1.577 0.800
H5 1.930 -0.098 0.958
H6 -3.478 1.104 -0.401
C7 1.469 -2.158 -1.074
H8 -0.218 1.445 -2.207
H9 3.152 -1.313 1.400
C10 -0.279 1.769 -1.179
H11 0.805 -2.785 -1.666
C12 -1.350 1.482 -0.379
H13 1.645 2.852 -0.975
H14 1.323 -1.118 -1.364
C15 2.096 -1.053 1.458
C16 -2.472 -0.720 -0.014
C17 -2.542 0.636 -0.698
H18 -0.821 -1.266 1.802
S19 -1.119 2.121 1.202
H20 1.834 -0.958 2.510
P21 1.111 -2.411 0.701
O22 -3.395 -1.209 0.590
H23 2.498 -2.460 -1.271
H24 -2.567 0.464 -1.776
C25 0.731 2.516 -0.511

Bonds of each atom but hydrogen, with their lengths:
N1: C4 1.274, C16 1.406
C2: H3 1.077, S19 1.714, C25 1.365
C4: N1 1.274, H18 1.097, P21 1.817
C7: H11 1.088, H14 1.090, P21 1.828, H23 1.090
C10: H8 1.080, C12 1.367, C25 1.423
C12: C10 1.367, C17 1.496, S19 1.721
C15: H5 1.091, H9 1.089, H20 1.088, P21 1.840
C16: N1 1.406, C17 1.520, O22 1.207
C17: H6 1.088, C12 1.496, C16 1.520, H24 1.092
S19: C2 1.714, C12 1.721
P21: C4 1.817, C7 1.828, C15 1.840
O22: C16 1.207
C25: C2 1.365, C10 1.423, H13 1.079

Double bonds: N1=C4, C16=O22
Aromatic bonds: C2:S19, C2:C25, C10:C12, C10:C25, C12:S19

SMILES: CP(C)/C=N/C(=O)Cc1cccs1

Atoms in the order of the SMILES: C7, P21, C15, C4, N1, C16, O22, C17, C12, C10, C25, C2, S19

---

atom x y z
H1 0.194 -0.791 4.209
O2 0.911 -0.543 -2.659
O3 -0.429 0.321 1.143
F4 -1.744 -0.670 3.676
H5 -0.911 1.376 -0.945
N6 -0.274 0.618 -1.117
C7 0.151 0.365 -2.398
C8 0.924 -1.190 0.181
C9 0.042 -0.511 2.133
H10 -1.211 1.921 -3.086
H11 -0.404 0.817 3.730
C12 -0.428 -0.247 3.501
C13 0.116 -0.118 -0.013
H14 -0.693 0.736 -4.305
H15 1.372 -2.219 2.133
C16 0.866 -1.440 1.592
H17 1.471 -1.714 -0.579
C18 -0.380 1.315 -3.441
H19 0.429 1.972 -3.753

Bonds of each atom but hydrogen, with their lengths:
O2: C7 1.213
O3: C9 1.376, C13 1.351
F4: C12 1.393
N6: H5 1.005, C7 1.373, C13 1.383
C7: O2 1.213, N6 1.373, C18 1.507
C8: C13 1.356, C16 1.434, H17 1.073
C9: O3 1.376, C12 1.470, C16 1.355
C12: H1 1.088, F4 1.393, C9 1.470, H11 1.089
C13: O3 1.351, N6 1.383, C8 1.356
C16: C8 1.434, C9 1.355, H15 1.075
C18: C7 1.507, H10 1.088, H14 1.086, H19 1.088

Double bond: O2=C7
Aromatic bonds: O3:C9, O3:C13, C8:C13, C8:C16, C9:C16

SMILES: CC(=O)Nc1ccc(CF)o1

Atoms in the order of the SMILES: C18, C7, O2, N6, C13, C8, C16, C9, C12, F4, O3